Computed positions (bohr) and forces (hartree/bohr, ±0.00018), a distorted molecule. Atoms in the order of the SMILES, hydrogens last

CP(C)C/C(=N/O)S(C)(=O)=O

Energy above the relaxed shape: 0.0170 hartree

atom  x (bohr)  y (bohr)  z (bohr)  Fx (hartree/bohr)  Fy (hartree/bohr)  Fz (hartree/bohr)
C1    4.083     2.953     1.702     -0.0001            0.0000             0.0000
P2    4.477     0.542     -0.756    -0.0024            0.0001             -0.0005
C3    3.987     -2.304    1.156     0.0003             0.0000             0.0005
C4    1.403     0.856     -2.458    -0.0108            0.0129             0.0120
C5    -1.010    0.980     -0.828    0.0778             -0.1581            -0.0774
N6    -1.790    2.896     -0.013    -0.0524            0.1277             0.0551
O7    -3.946    2.631     1.474     -0.0064            0.0059             0.0050
S8    -2.389    -2.231    -0.303    -0.0049            0.0131             0.0028
C9    -5.514    -1.895    -1.409    -0.0004            -0.0018            -0.0006
O10   -1.133    -3.975    -1.954    0.0016             0.0040             -0.0001
O11   -2.431    -2.678    2.362     0.0009             -0.0023            0.0024
H12   2.376     2.677     2.822     0.0004             0.0000             0.0000
H13   4.029     4.826     0.849     0.0001             0.0001             0.0000
H14   5.719     2.863     2.949     0.0002             0.0001             0.0001
H15   5.687     -2.592    2.284     -0.0001            0.0000             -0.0002
H16   3.741     -3.938    -0.070    0.0000             -0.0001            0.0000
H17   2.372     -2.174    2.428     -0.0001            0.0000             -0.0001
H18   1.340     -0.645    -3.861    -0.0047            -0.0004            0.0023
H19   1.493     2.668     -3.437    0.0023             -0.0004            -0.0016
H20   -4.266    4.340     1.994     -0.0009            -0.0004            0.0006
H21   -5.453    -1.354    -3.389    0.0000             0.0000             -0.0001
H22   -6.498    -0.515    -0.262    0.0003             -0.0001            0.0002
H23   -6.339    -3.767    -1.207    -0.0007            -0.0004            -0.0004